**Bond strengths of OB(O)C=CS, calculated (gas phase, 298.15 K, ±0.018 eV)**

bond,radicals formed,bond dissociation enthalpy (eV)
B-O,[OH] (hydroxyl radical) + O[B]C=CS,6.458
C-B,O[B]O + [CH]=CS,5.102
C-S,[CH]=CB(O)O + [SH] (sulfanyl radical),3.727
O-H,[O]B(O)C=CS + [H] (hydrogen atom),4.888
C-H,OB(O)[C]=CS + [H] (hydrogen atom),4.606
C-H,OB(O)C=[C]S + [H] (hydrogen atom),4.469
S-H,OB(O)C=C[S] + [H] (hydrogen atom),3.473